# Tree of single atoms of Si, Si12, calculated

Start (Å):
Si (0.06, -0.05, -0.02); Si (0.09, 2.29, -0.03); Si (-0.01, 4.39, 0.06); Si (-0.06, 6.68, -0.04); Si (0.04, 8.90, 0.05); Si (0.03, 11.02, 0.08); Si (-4.82, 4.70, 0.03); Si (-2.47, 3.92, 0.03); Si (2.43, 3.92, 0.01); Si (4.69, 4.69, -0.03); Si (-3.12, 8.69, -0.06); Si (3.11, 8.72, -0.04)

Relaxed: Si12
Energy released: 426 kcal/mol, ±2%

Heated to 2200 K, 1.5 ps at each temperature: 2 Si6